**Enthalpies of isomers of C11H19NO2 (calculated, isolated molecules, 298.15 K, ±1 kJ/mol)**

isomer,ΔH relative to the lowest isomer listed (kJ/mol)
COCC(=O)NC1C[C@H]2CCC[C@@H]2C1,36.2
COCC(=O)N[C@@H]1C[C@@H]2CCC[C@@H]2C1,2.1
COCC(=O)N[C@H]1C[C@@H]2CCC[C@@H]2C1,0.0